Bond lengths and angles (computed, isolated molecules, atoms numbered as in the SMILES, hydrogens last):

CC(C)(C)c1cc(N)sc1C(=O)O

bond	length (Å)
C1-C2	1.531
C2-C3	1.533
C2-C4	1.533
C2-C5	1.524
C5:C6	1.419
C6:C7	1.373
C7-N8	1.385
C7:S9	1.708
S9:C10	1.740
C10-C11	1.456
C11=O12	1.209
C11-O13	1.359
C10:C5	1.390
C1-H14	1.090
C1-H15	1.090
C1-H16	1.090
C3-H17	1.091
C3-H18	1.085
C3-H19	1.091
C4-H20	1.085
C4-H21	1.091
C4-H22	1.091
C6-H23	1.078
N8-H24	1.007
N8-H25	1.006
O13-H26	0.964

angle	value (degrees)
C1-C2-C3	107.5
C1-C2-C4	107.5
C1-C2-C5	110.7
C3-C2-C4	110.8
C3-C2-C5	110.2
C4-C2-C5	110.1
C2-C5-C6	121.8
C2-C5-C10	127.3
C6-C5-C10	110.9
C5-C6-C7	114.0
C6-C7-N8	127.3
C6-C7-S9	111.7
N8-C7-S9	120.9
C7-S9-C10	91.7

CC(C)(C)c1cc(NC#CCN)ccc1F

bond	length (Å)
C1-C2	1.528
C2-C3	1.534
C2-C4	1.534
C2-C5	1.525
C5:C6	1.397
C6:C7	1.393
C7-N8	1.402
N8-C9	1.342
C9#C10	1.209
C10-C11	1.468
C11-N12	1.463
C7:C13	1.391
C13:C14	1.386
C14:C15	1.382
C15-F16	1.353
C15:C5	1.394
C1-H17	1.090
C1-H18	1.090
C1-H19	1.090
C3-H20	1.087
C3-H21	1.091
C3-H22	1.090
C4-H23	1.087
C4-H24	1.091
C4-H25	1.090
C6-H26	1.079
N8-H27	1.004
C11-H28	1.090
C11-H29	1.090
N12-H30	1.012
N12-H31	1.012
C13-H32	1.082
C14-H33	1.080

angle	value (degrees)
C1-C2-C3	107.9
C1-C2-C4	107.9
C1-C2-C5	111.6
C3-C2-C4	110.0
C3-C2-C5	109.7
C4-C2-C5	109.7
C2-C5-C6	122.0
C2-C5-C15	122.0
C6-C5-C15	116.0
C5-C6-C7	122.0
C6-C7-N8	120.6
C6-C7-C13	120.0
N8-C7-C13	119.4
C7-N8-C9	123.1

CC(C)(C)c1cc(O)co1

bond	length (Å)
C1-C2	1.525
C2-C3	1.532
C2-C4	1.532
C2-C5	1.496
C5:C6	1.359
C6:C7	1.428
C7-O8	1.360
C7:C9	1.356
C9:O10	1.371
O10:C5	1.360
C1-H11	1.090
C1-H12	1.090
C1-H13	1.090
C3-H14	1.090
C3-H15	1.089
C3-H16	1.091
C4-H17	1.089
C4-H18	1.090
C4-H19	1.091
C6-H20	1.075
O8-H21	0.959
C9-H22	1.074

angle	value (degrees)
C1-C2-C3	109.7
C1-C2-C4	109.7
C1-C2-C5	109.2
C3-C2-C4	109.4
C3-C2-C5	109.4
C4-C2-C5	109.4
C2-C5-C6	133.4
C2-C5-O10	116.4
C6-C5-O10	110.2
C5-C6-C7	105.9
C6-C7-O8	122.8
C6-C7-C9	107.1
O8-C7-C9	130.1
C7-C9-O10	109.3